**Electron affinities of radicals (calculated, isolated molecules, 298.15 K, ±0.02 eV)**

radical: anion, electron affinity (eV)
[O]S(=O)(=O)OCCF: O=S(=O)([O-])OCCF, 4.968
CN(C)CS[CH]C(N)=O: CN(C)CS[CH-]C(N)=O, 1.741
CN(C)CSCC([NH])=O: CN(C)CSCC([NH-])=O, 2.983
NCc1cocc1C[O]: NCc1cocc1C[O-], 2.459